Tautomeric equilibria, computed (gas phase, 298.15 K, ±1.9 kJ/mol)

tautomer A,tautomer B,ΔH (A to B) (kJ/mol),ΔG (A to B) (kJ/mol),B at equilibrium (%)
CC(C=C(O)O)O[N+](=O)[O-],CC(CC(=O)O)O[N+](=O)[O-],-95,-98,>99